**Bonds broken and formed (computed, isolated molecules, 298.15 K, bond dissociation enthalpies in kcal/mol, ±0.6 kcal/mol)**

CC(=O)Oc1ncccc1Cc1ccccc1 + CCl (chloromethane) -> Cc1ccccc1 (toluene) + CC(=O)Oc1ncccc1CCl: ΔH 1.4 kcal/mol
  broken: C-C in CC(=O)Oc1ncccc1Cc1ccccc1 92.3, C-Cl in CCl (chloromethane) 83.6
  formed: C-C in Cc1ccccc1 (toluene) 103.0, C-Cl in CC(=O)Oc1ncccc1CCl 71.5

CC(=O)Oc1ncccc1Cl + Cl (hydrogen chloride) -> ClCl (chlorine) + CC(=O)Oc1ccccn1 (2-acetoxypyridine): ΔH 27.6 kcal/mol
  broken: Cl-C in CC(=O)Oc1ncccc1Cl 96.3, Cl-H in Cl (hydrogen chloride) 103.0
  formed: Cl-Cl in ClCl (chlorine) 57.8, C-H in CC(=O)Oc1ccccn1 (2-acetoxypyridine) 113.9

CC(=O)Oc1ncccc1S(C)(=O)=O + S (hydrogen sulfide) -> CS(=O)(=O)c1cccnc1S + CC(=O)O (acetic acid): ΔH -4.0 kcal/mol
  broken: C-O in CC(=O)Oc1ncccc1S(C)(=O)=O 99.6, S-H in S (hydrogen sulfide) 90.9
  formed: C-S in CS(=O)(=O)c1cccnc1S 85.2, O-H in CC(=O)O (acetic acid) 109.3

CC(=O)c1cccnc1C#N + N (ammonia) -> N#Cc1ncccc1N + CC=O (acetaldehyde): ΔH 5.7 kcal/mol
  broken: C-C in CC(=O)c1cccnc1C#N 96.1, N-H in N (ammonia) 107.2
  formed: C-N in N#Cc1ncccc1N 108.5, C-H in CC=O (acetaldehyde) 89.1